Electron affinities of radicals (calculated, isolated molecules, 298.15 K, from a machine-learned potential, ±0.03 eV)

radical: anion; electron affinity (eV)
CC(C)C[N]S(=O)(=O)c1cccc(N)c1: CC(C)C[N-]S(=O)(=O)c1cccc(N)c1; 3.054
CC(C)CNS(=O)(=O)c1cccc([NH])c1: CC(C)CNS(=O)(=O)c1cccc([NH-])c1; 2.284